**Binding of pairs of molecules, calculated (gas phase, best geometry found, against the relaxed molecules far apart, from a machine-learned potential, ±0.4 kJ/mol)**

pair	energy gained on contact (kJ/mol)
CCCN=O with F	35
NNC(=O)O with c1cc[nH]c1	36
CSCCCO with Clc1ccccc1	20